Reaction thermochemistry (calculated, isolated molecules, 298.15 K, machine-learned potential, ±0.03 eV)

reaction: reaction enthalpy (eV) | ΔG (eV) | log10 K
CC(C)(C)C1C(=O)OCC1S(=O)CCl + hydrogen chloride, Cl -> CS(=O)C1COC(=O)C1C(C)(C)C + chlorine, ClCl: 1.053 | 1.029 | -17.4
CS(=O)C1(Cl)COC(=O)C1C(C)(C)C + hydrogen chloride, Cl -> CS(=O)C1COC(=O)C1C(C)(C)C + chlorine, ClCl: 1.108 | 1.059 | -17.9
ethane, CC + CC(C)C1C(=O)OCC1S(C)=O -> CS(=O)C1COC(=O)C1C(C)(C)C + methane, C: -0.191 | -0.130 | 2.2
isobutane, CC(C)C + CC1C(=O)OCC1S(C)=O -> CS(=O)C1COC(=O)C1C(C)(C)C + methane, C: -0.190 | -0.065 | 1.1